## Geometry, computed (gas phase, Å, at the energy minimum)

19
C6H9Cl2NO
C 0.1914 0.8965 -0.5051
H 1.1461 2.2827 0.6108
H 0.6947 0.2597 -2.5892
N 0.1996 2.0868 0.3064
H -0.0912 2.8690 -0.2699
C 0.4867 1.1472 -1.9714
H -1.9406 0.6877 0.1476
H 1.2293 -1.0178 -0.5933
C -1.1019 0.0817 -0.1732
H -0.3697 -0.0772 1.8202
C 0.9618 -0.2710 0.1526
H 0.1990 -2.5041 1.9077
C -0.3020 -0.6793 0.9151
H -1.5309 -2.2918 1.6366
C -0.5448 -2.1389 1.2003
H -0.4800 -2.7340 0.2912
Cl -1.6680 -0.9587 -1.5065
O 0.4926 2.2555 -2.4466
Cl 2.4279 0.1060 1.0667
SMILES: C[C@@H]1[C@H](Cl)[C@](N)(C=O)[C@H]1Cl